# Conformers (computed, gas phase, atoms numbered as in the SMILES, hydrogens last, from a machine-learned potential, ±0.1 kcal/mol)

## CC(C)(C)c1cc(O)oc1C(=O)O

| conformer | shape | ΔE (kcal/mol) |
| --- | --- | --- |
| 1 | C1-C2-C5-C6 0°; C6-C7-O8-H24 180°; O9-C10-C11-O12 180°; C10-C11-O13-H25 180° | 0.00 |
| 2 | C1-C2-C5-C6 0°; C6-C7-O8-H24 1°; O9-C10-C11-O12 180°; C10-C11-O13-H25 -180° | 1.36 |
| 3 | C1-C2-C5-C6 0°; C6-C7-O8-H24 -180°; O9-C10-C11-O12 0°; C10-C11-O13-H25 180° | 1.99 |
| 4 | C1-C2-C5-C6 -1°; C6-C7-O8-H24 179°; O9-C10-C11-O12 -179°; C10-C11-O13-H25 0° | 2.62 |

## C[C@]1(NN)[C@H](CC(=O)c2cccnc2)CCS[C@H]1F

| conformer | shape | ΔE (kcal/mol) |
| --- | --- | --- |
| 1 | C1-C2-N3-N4 -168°; C2-N3-N4-H24 160°; C2-C5-C6-C7 157°; C5-C6-C7-O8 0°; C6-C7-C9-C10 180°; C1 on C2 axial; N3 on C2 equatorial; C6 on C5 equatorial; F19 on C18 axial | 0.00 |
| 2 | C1-C2-N3-N4 -61°; C2-N3-N4-H24 141°; C2-C5-C6-C7 155°; C5-C6-C7-O8 -4°; C6-C7-C9-C10 2°; C1 on C2 axial; N3 on C2 equatorial; C6 on C5 equatorial; F19 on C18 axial | 2.61 |
| 3 | C1-C2-N3-N4 56°; C2-N3-N4-H24 -94°; C2-C5-C6-C7 161°; C5-C6-C7-O8 -5°; C6-C7-C9-C10 178°; C1 on C2 axial; N3 on C2 equatorial; C6 on C5 equatorial; F19 on C18 axial | 3.22 |
| 4 | C1-C2-N3-N4 -52°; C2-N3-N4-H24 -107°; C2-C5-C6-C7 167°; C5-C6-C7-O8 108°; C6-C7-C9-C10 -11°; C1 on C2 axial; N3 on C2 equatorial; C6 on C5 equatorial; F19 on C18 axial | 4.30 |
| 5 | C1-C2-N3-N4 51°; C2-N3-N4-H24 83°; C2-C5-C6-C7 177°; C5-C6-C7-O8 104°; C6-C7-C9-C10 -9°; C1 on C2 equatorial; N3 on C2 axial; C6 on C5 axial; F19 on C18 equatorial | 5.38 |